## Geometry and vibrations, computed (isolated molecules, Å, at the energy minimum)

### CS(=O)(=O)[C@H](C=O)/C=C/N, C5H9NO3S

19
CS(=O)(=O)[C@H](C=O)/C=C/N
H 2.81 -1.77 2.16
H -1.04 3.00 0.26
H -2.02 1.50 0.24
S -0.05 1.38 -1.04
H -1.72 -0.70 -2.50
H -0.53 1.59 1.25
N 1.88 -1.40 2.09
C -1.53 -0.82 -1.42
H 2.28 -0.68 0.19
O -2.39 -1.20 -0.67
C -1.01 1.91 0.33
C 1.48 -1.02 0.82
H 0.58 -0.71 -1.73
C -0.14 -0.43 -0.95
H -0.61 -1.27 1.02
O 1.32 1.75 -0.81
C 0.21 -0.96 0.39
H 1.20 -1.93 2.62
O -0.70 1.78 -2.25

Vibrational wavenumbers, cm⁻¹: 53, 64, 70, 129, 162, 186, 228, 245, 291, 329, 335, 379, 395, 443, 517, 538, 569, 666, 721, 785, 825, 938, 969, 975, 984, 1011, 1072, 1151, 1167, 1217, 1222, 1300, 1336, 1350, 1368, 1395, 1419, 1456, 1465, 1657, 1727, 1770, 3008, 3052, 3064, 3170, 3178, 3182, 3183, 3581, 3694
Zero-point energy: 383 kJ/mol
Entropy at 298.15 K (vibrations below 60 cm^-1 counted as 60): 444.4 J/(mol K)
Rotational constants (GHz): 1.475, 0.949, 0.694

### CS(=O)(=O)[C@H](C=O)/C=C\N, C5H9NO3S

19
CS(=O)(=O)[C@H](C=O)/C=C\N
H -2.04 -0.64 -1.14
C -1.93 -0.39 0.87
H 2.44 -1.82 -0.76
C -0.74 0.21 1.04
H 1.30 2.70 -0.29
H -2.44 -0.79 1.74
C 0.99 1.94 0.45
H -3.41 -1.12 -0.30
O 1.46 1.91 1.56
S 0.87 -0.18 -1.17
O 1.75 0.62 -1.97
H -0.71 1.42 -0.75
O -0.11 -1.01 -1.82
H 2.48 -0.55 0.50
H -0.30 0.26 2.02
C 1.84 -1.19 -0.10
C -0.02 0.92 -0.05
H 1.18 -1.79 0.51
N -2.61 -0.51 -0.32

Vibrational wavenumbers, cm⁻¹: 60, 63, 114, 169, 180, 187, 227, 242, 305, 319, 366, 406, 432, 492, 546, 627, 638, 686, 716, 753, 802, 939, 970, 972, 977, 1007, 1073, 1120, 1152, 1211, 1226, 1290, 1329, 1352, 1361, 1414, 1448, 1454, 1465, 1676, 1714, 1773, 3005, 3021, 3065, 3170, 3183, 3186, 3227, 3546, 3682
Zero-point energy: 385 kJ/mol
Entropy at 298.15 K (vibrations below 60 cm^-1 counted as 60): 433.1 J/(mol K)
Rotational constants (GHz): 1.400, 1.136, 0.778

### NN[C@H]1OCSC[C@H]1CN[C@H]1CC[C@H](C=O)C[C@@H](F)C1, C13H24FN3O2S

44
NN[C@H]1OCSC[C@H]1CN[C@H]1CC[C@H](C=O)C[C@@H](F)C1
H -3.55 -3.61 0.90
N 2.30 2.06 0.77
H 0.62 -1.79 0.10
C 3.90 1.56 -2.40
H -1.40 -2.62 3.34
H 2.80 3.18 -0.88
C 0.64 0.46 -1.23
H -1.39 -3.27 1.73
C 1.15 1.89 -1.39
H -4.20 -0.39 1.11
C -2.75 -1.00 -0.32
H -3.35 -1.47 3.08
H 4.76 0.94 -2.64
H 0.44 2.06 -3.44
H -0.72 -0.36 2.32
H -0.61 0.83 0.32
C 2.46 2.16 -0.64
C -2.99 -1.85 2.12
N 0.17 0.21 0.12
C -0.47 -1.33 1.89
H 3.67 3.20 1.64
F -2.72 0.23 -0.99
H -1.13 -1.60 -1.55
H -3.51 -1.59 -0.83
O -4.91 -3.28 2.33
O 3.49 1.27 -1.10
H 4.18 2.62 -2.48
H -2.58 0.15 1.45
H 0.48 -1.61 2.35
C -1.53 -2.35 2.29
H 1.85 1.19 1.01
N 3.51 2.21 1.51
H 1.44 -0.24 -1.45
H 1.62 3.28 -2.98
H 0.41 2.58 -0.99
C -1.40 -1.68 -0.49
H -1.54 -2.75 -0.31
C -3.89 -3.00 1.76
H 4.28 1.83 0.98
C 1.35 2.23 -2.87
S 2.63 1.21 -3.65
C -3.16 -0.71 1.11
H -0.14 0.30 -1.99
C -0.24 -1.17 0.38

Vibrational wavenumbers, cm⁻¹: 19, 23, 31, 44, 61, 80, 113, 122, 152, 171, 182, 196, 219, 249, 289, 304, 314, 323, 326, 348, 358, 375, 384, 422, 436, 442, 464, 469, 512, 556, 612, 634, 654, 702, 730, 734, 747, 793, 819, 840, 851, 871, 889, 899, 933, 952, 958, 961, 967, 992, 999, 1008, 1018, 1056, 1077, 1082, 1089, 1104, 1108, 1129, 1158, 1172, 1176, 1181, 1201, 1212, 1232, 1246, 1252, 1258, 1268, 1278, 1285, 1293, 1307, 1328, 1330, 1342, 1347, 1350, 1361, 1366, 1382, 1386, 1399, 1400, 1402, 1417, 1422, 1425, 1434, 1474, 1478, 1482, 1492, 1505, 1512, 1514, 1522, 1545, 1678, 1780, 2884, 2961, 2981, 3002, 3023, 3029, 3029, 3046, 3046, 3048, 3059, 3061, 3071, 3088, 3091, 3092, 3094, 3106, 3109, 3130, 3461, 3497, 3523, 3563
Zero-point energy: 1004 kJ/mol
Entropy at 298.15 K (vibrations below 60 cm^-1 counted as 60): 609.2 J/(mol K)
Rotational constants (GHz): 0.633, 0.138, 0.124

### NN[C@H]1OCSC[C@H]1CN[C@H]1CC[C@@H](C=O)C[C@@H](F)C1, C13H24FN3O2S

44
NN[C@H]1OCSC[C@H]1CN[C@H]1CC[C@@H](C=O)C[C@@H](F)C1
H 4.27 0.46 -3.57
H 0.62 -0.69 -2.25
H -1.42 1.89 -0.06
H 2.60 -0.47 0.06
S 4.27 -1.38 -2.02
C 1.62 -0.53 -1.85
H 2.55 3.27 -2.30
H 1.02 1.85 -0.93
H -4.39 0.54 2.53
C 2.53 -1.59 -2.48
N 1.15 1.87 -1.93
H 2.25 -2.59 -2.16
H 1.43 -1.76 -0.11
C -1.19 -1.44 0.85
H -3.56 -1.68 2.09
C -3.31 0.43 2.37
N 0.66 0.19 0.35
H 0.89 0.24 1.33
N 1.54 3.19 -2.33
C 2.06 0.85 -2.32
C -3.00 0.89 0.96
F -3.65 2.12 0.80
H -2.09 -1.82 0.35
H -1.24 -2.34 2.82
H 1.24 3.32 -3.28
C -2.90 -1.01 2.67
H -4.29 -1.06 4.40
C -1.53 1.10 0.69
C 4.36 0.37 -2.48
H -0.94 -0.22 -0.88
O -2.47 -1.68 4.95
C 1.61 -0.70 -0.32
H -0.41 -2.19 0.65
C -1.46 -1.37 2.36
H -1.06 1.48 1.60
H 2.12 0.85 -3.42
O 3.39 1.16 -1.84
H 2.45 -1.55 -3.57
C -0.76 -0.12 0.19
H 5.34 0.73 -2.17
H -2.81 1.11 3.06
H -0.78 -0.66 2.85
C -3.25 -1.28 4.12
H -3.45 0.22 0.22

Vibrational wavenumbers, cm⁻¹: 8, 25, 34, 63, 79, 103, 124, 134, 141, 157, 174, 196, 207, 256, 266, 288, 298, 313, 329, 330, 371, 375, 389, 404, 434, 458, 469, 470, 513, 557, 596, 622, 646, 693, 721, 734, 749, 802, 825, 838, 852, 873, 887, 900, 919, 935, 950, 965, 971, 998, 1007, 1034, 1042, 1052, 1060, 1081, 1084, 1094, 1106, 1152, 1153, 1158, 1176, 1182, 1187, 1209, 1239, 1243, 1247, 1259, 1283, 1286, 1294, 1308, 1309, 1314, 1329, 1330, 1345, 1347, 1356, 1369, 1373, 1386, 1393, 1398, 1404, 1414, 1424, 1427, 1429, 1472, 1482, 1487, 1490, 1494, 1505, 1508, 1511, 1541, 1676, 1780, 2911, 2959, 2962, 2986, 3002, 3022, 3029, 3032, 3036, 3038, 3043, 3048, 3058, 3076, 3085, 3095, 3104, 3104, 3110, 3130, 3459, 3512, 3518, 3564
Zero-point energy: 1002 kJ/mol
Entropy at 298.15 K (vibrations below 60 cm^-1 counted as 60): 607.6 J/(mol K)
Rotational constants (GHz): 0.547, 0.137, 0.117